**Bond strengths (calculated, isolated molecules, 298.15 K, some bonds left out, ±0.02 eV)**

C#CCC(=O)Nc1cccc(C(C)C)c1

{"bond": "C-H", "radicals_formed": "[C]#CCC(=O)Nc1cccc(C(C)C)c1 + [H]", "bond_dissociation_enthalpy_ev": 5.791}
{"bond": "C-C", "radicals_formed": "[C]#C + [CH2]C(=O)Nc1cccc(C(C)C)c1", "bond_dissociation_enthalpy_ev": 5.297}
{"bond": "C-H", "radicals_formed": "C#CCC(=O)Nc1[c]ccc(C(C)C)c1 + [H]", "bond_dissociation_enthalpy_ev": 4.919}
{"bond": "C-N", "radicals_formed": "C#CCC([NH])=O + CC(C)c1c[c]ccc1", "bond_dissociation_enthalpy_ev": 4.910}
{"bond": "C-H", "radicals_formed": "C#CCC(=O)Nc1cc[c]c(C(C)C)c1 + [H]", "bond_dissociation_enthalpy_ev": 4.899}
{"bond": "C-H", "radicals_formed": "C#CCC(=O)Nc1c[c]cc(C(C)C)c1 + [H]", "bond_dissociation_enthalpy_ev": 4.885}
{"bond": "C-H", "radicals_formed": "C#CCC(=O)Nc1[c]c(C(C)C)ccc1 + [H]", "bond_dissociation_enthalpy_ev": 4.880}
{"bond": "C-H", "radicals_formed": "C#CCC(=O)Nc1cccc(C([CH2])C)c1 + [H]", "bond_dissociation_enthalpy_ev": 4.413}
{"bond": "C-C", "radicals_formed": "C#CCC(=O)Nc1c[c]ccc1 + C[CH]C", "bond_dissociation_enthalpy_ev": 4.385}
{"bond": "N-H", "radicals_formed": "C#CCC(=O)[N]c1cccc(C(C)C)c1 + [H]", "bond_dissociation_enthalpy_ev": 4.303}
{"bond": "C-H", "radicals_formed": "C#CCC(=O)Nc1cccc([C](C)C)c1 + [H]", "bond_dissociation_enthalpy_ev": 3.770}
{"bond": "C-N", "radicals_formed": "C#CC[C]=O + CC(C)c1cccc([NH])c1", "bond_dissociation_enthalpy_ev": 3.766}
{"bond": "C-H", "radicals_formed": "C#C[CH]C(=O)Nc1cccc(C(C)C)c1 + [H]", "bond_dissociation_enthalpy_ev": 3.744}
{"bond": "C-C", "radicals_formed": "C#CCC(=O)Nc1cccc([CH]C)c1 + [CH3]", "bond_dissociation_enthalpy_ev": 3.338}
{"bond": "C-C", "radicals_formed": "C#C[CH2] + CC(C)c1cccc(N[C]=O)c1", "bond_dissociation_enthalpy_ev": 3.337}

CC(CC(F)(F)F)OP(=O)(O)O

{"bond": "C-F", "radicals_formed": "CC(C[C](F)F)OP(=O)(O)O + [F]", "bond_dissociation_enthalpy_ev": 5.497}
{"bond": "O-P", "radicals_formed": "CC(CC(F)(F)F)O[P](=O)O + [OH]", "bond_dissociation_enthalpy_ev": 5.363}
{"bond": "O-H", "radicals_formed": "CC(CC(F)(F)F)OP([O])(=O)O + [H]", "bond_dissociation_enthalpy_ev": 4.980}
{"bond": "O-P", "radicals_formed": "CC([O])CC(F)(F)F + O=[P](O)O", "bond_dissociation_enthalpy_ev": 4.963}
{"bond": "C-H", "radicals_formed": "CC([CH]C(F)(F)F)OP(=O)(O)O + [H]", "bond_dissociation_enthalpy_ev": 4.494}
{"bond": "C-H", "radicals_formed": "[CH2]C(CC(F)(F)F)OP(=O)(O)O + [H]", "bond_dissociation_enthalpy_ev": 4.482}
{"bond": "C-C", "radicals_formed": "[CH2]C(C)OP(=O)(O)O + F[C](F)F", "bond_dissociation_enthalpy_ev": 4.371}
{"bond": "C-H", "radicals_formed": "C[C](CC(F)(F)F)OP(=O)(O)O + [H]", "bond_dissociation_enthalpy_ev": 4.262}
{"bond": "C-O", "radicals_formed": "C[CH]CC(F)(F)F + [O]P(=O)(O)O", "bond_dissociation_enthalpy_ev": 4.044}
{"bond": "C-C", "radicals_formed": "C[CH]OP(=O)(O)O + [CH2]C(F)(F)F", "bond_dissociation_enthalpy_ev": 3.957}
{"bond": "C-C", "radicals_formed": "[CH3] + O=P(O)(O)O[CH]CC(F)(F)F", "bond_dissociation_enthalpy_ev": 3.932}

FN1CCN(Cl)CC1

{"bond": "F-N", "radicals_formed": "[F] + ClN1CC[N]CC1", "bond_dissociation_enthalpy_ev": 3.088}
{"bond": "Cl-N", "radicals_formed": "FN1CC[N]CC1 + [Cl]", "bond_dissociation_enthalpy_ev": 2.510}

COCC(CO)C(=O)NCc1ccccc1

{"bond": "C-H", "radicals_formed": "COCC(CO)C(=O)NCc1c[c]ccc1 + [H]", "bond_dissociation_enthalpy_ev": 4.883}
{"bond": "C-H", "radicals_formed": "COCC(CO)C(=O)NCc1cc[c]cc1 + [H]", "bond_dissociation_enthalpy_ev": 4.832}
{"bond": "C-H", "radicals_formed": "COCC(CO)C(=O)NCc1[c]cccc1 + [H]", "bond_dissociation_enthalpy_ev": 4.817}
{"bond": "N-H", "radicals_formed": "COCC(CO)C(=O)[N]Cc1ccccc1 + [H]", "bond_dissociation_enthalpy_ev": 4.677}
{"bond": "O-H", "radicals_formed": "COCC(C[O])C(=O)NCc1ccccc1 + [H]", "bond_dissociation_enthalpy_ev": 4.581}
{"bond": "C-N", "radicals_formed": "COCC([C]=O)CO + [NH]Cc1ccccc1", "bond_dissociation_enthalpy_ev": 4.336}
{"bond": "C-O", "radicals_formed": "[CH2]C(COC)C(=O)NCc1ccccc1 + [OH]", "bond_dissociation_enthalpy_ev": 4.215}
{"bond": "C-H", "radicals_formed": "[CH2]OCC(CO)C(=O)NCc1ccccc1 + [H]", "bond_dissociation_enthalpy_ev": 4.200}
{"bond": "C-C", "radicals_formed": "[CH2]NC(=O)C(CO)COC + [c]1ccccc1", "bond_dissociation_enthalpy_ev": 4.122}
{"bond": "C-H", "radicals_formed": "CO[CH]C(CO)C(=O)NCc1ccccc1 + [H]", "bond_dissociation_enthalpy_ev": 4.083}
{"bond": "C-H", "radicals_formed": "COC[C](CO)C(=O)NCc1ccccc1 + [H]", "bond_dissociation_enthalpy_ev": 4.083}
{"bond": "C-H", "radicals_formed": "COCC([CH]O)C(=O)NCc1ccccc1 + [H]", "bond_dissociation_enthalpy_ev": 4.015}
{"bond": "C-C", "radicals_formed": "COC[CH]CO + O=[C]NCc1ccccc1", "bond_dissociation_enthalpy_ev": 3.905}
{"bond": "C-O", "radicals_formed": "C[O] + [CH2]C(CO)C(=O)NCc1ccccc1", "bond_dissociation_enthalpy_ev": 3.761}
{"bond": "C-N", "radicals_formed": "COCC(CO)C([NH])=O + [CH2]c1ccccc1", "bond_dissociation_enthalpy_ev": 3.676}
{"bond": "C-C", "radicals_formed": "COC[CH]C(=O)NCc1ccccc1 + [CH2]O", "bond_dissociation_enthalpy_ev": 3.666}
{"bond": "C-O", "radicals_formed": "[CH3] + [O]CC(CO)C(=O)NCc1ccccc1", "bond_dissociation_enthalpy_ev": 3.658}
{"bond": "C-C", "radicals_formed": "[CH2]OC + O=C([CH]CO)NCc1ccccc1", "bond_dissociation_enthalpy_ev": 3.583}
{"bond": "C-H", "radicals_formed": "COCC(CO)C(=O)N[CH]c1ccccc1 + [H]", "bond_dissociation_enthalpy_ev": 3.537}

C=CCNS(=O)(=O)c1cccc(C=O)c1

{"bond": "C-H", "radicals_formed": "C=CCNS(=O)(=O)c1[c]c(C=O)ccc1 + [H]", "bond_dissociation_enthalpy_ev": 4.954}
{"bond": "C-H", "radicals_formed": "C=CCNS(=O)(=O)c1cc[c]c(C=O)c1 + [H]", "bond_dissociation_enthalpy_ev": 4.950}
{"bond": "C-H", "radicals_formed": "C=CCNS(=O)(=O)c1[c]ccc(C=O)c1 + [H]", "bond_dissociation_enthalpy_ev": 4.931}
{"bond": "C-H", "radicals_formed": "C=CCNS(=O)(=O)c1c[c]cc(C=O)c1 + [H]", "bond_dissociation_enthalpy_ev": 4.915}
{"bond": "C-H", "radicals_formed": "[CH]=CCNS(=O)(=O)c1cccc(C=O)c1 + [H]", "bond_dissociation_enthalpy_ev": 4.806}
{"bond": "C-H", "radicals_formed": "C=[C]CNS(=O)(=O)c1cccc(C=O)c1 + [H]", "bond_dissociation_enthalpy_ev": 4.746}
{"bond": "N-H", "radicals_formed": "C=CC[N]S(=O)(=O)c1cccc(C=O)c1 + [H]", "bond_dissociation_enthalpy_ev": 4.381}
{"bond": "C-C", "radicals_formed": "C=CCNS(=O)(=O)c1c[c]ccc1 + [CH]=O", "bond_dissociation_enthalpy_ev": 4.241}
{"bond": "C-C", "radicals_formed": "[CH]=C + [CH2]NS(=O)(=O)c1cccc(C=O)c1", "bond_dissociation_enthalpy_ev": 4.131}
{"bond": "C-H", "radicals_formed": "C=CCNS(=O)(=O)c1cccc([C]=O)c1 + [H]", "bond_dissociation_enthalpy_ev": 3.936}
{"bond": "C-S", "radicals_formed": "C=CCN[S](=O)=O + O=Cc1c[c]ccc1", "bond_dissociation_enthalpy_ev": 3.631}
{"bond": "C-H", "radicals_formed": "C=C[CH]NS(=O)(=O)c1cccc(C=O)c1 + [H]", "bond_dissociation_enthalpy_ev": 3.479}
{"bond": "C-N", "radicals_formed": "[CH2]C=C + [NH]S(=O)(=O)c1cccc(C=O)c1", "bond_dissociation_enthalpy_ev": 3.346}
{"bond": "N-S", "radicals_formed": "C=CC[NH] + O=Cc1cccc([S](=O)=O)c1", "bond_dissociation_enthalpy_ev": 3.234}

NC(=O)C1OC1Oc1ccccc1

{"bond": "N-H", "radicals_formed": "[NH]C(=O)C1OC1Oc1ccccc1 + [H]", "bond_dissociation_enthalpy_ev": 4.979}
{"bond": "C-H", "radicals_formed": "NC(=O)C1OC1Oc1cc[c]cc1 + [H]", "bond_dissociation_enthalpy_ev": 4.931}
{"bond": "C-H", "radicals_formed": "NC(=O)C1OC1Oc1[c]cccc1 + [H]", "bond_dissociation_enthalpy_ev": 4.929}
{"bond": "C-H", "radicals_formed": "NC(=O)C1OC1Oc1c[c]ccc1 + [H]", "bond_dissociation_enthalpy_ev": 4.890}
{"bond": "C-H", "radicals_formed": "NC(=O)C1O[C]1Oc1ccccc1 + [H]", "bond_dissociation_enthalpy_ev": 4.500}
{"bond": "C-N", "radicals_formed": "[NH2] + O=[C]C1OC1Oc1ccccc1", "bond_dissociation_enthalpy_ev": 4.468}
{"bond": "C-H", "radicals_formed": "NC(=O)[C]1OC1Oc1ccccc1 + [H]", "bond_dissociation_enthalpy_ev": 4.446}
{"bond": "C-C", "radicals_formed": "N[C]=O + [CH]1OC1Oc1ccccc1", "bond_dissociation_enthalpy_ev": 4.035}
{"bond": "C-O", "radicals_formed": "NC(=O)C1[CH]O1 + [O]c1ccccc1", "bond_dissociation_enthalpy_ev": 3.342}

Cc1cccc(C=CCC(N)=O)c1

{"bond": "C-C", "radicals_formed": "Cc1c[c]ccc1 + [CH]=CCC(N)=O", "bond_dissociation_enthalpy_ev": 5.090}
{"bond": "N-H", "radicals_formed": "Cc1cccc(C=CCC([NH])=O)c1 + [H]", "bond_dissociation_enthalpy_ev": 4.908}
{"bond": "C-H", "radicals_formed": "Cc1[c]ccc(C=CCC(N)=O)c1 + [H]", "bond_dissociation_enthalpy_ev": 4.894}
{"bond": "C-H", "radicals_formed": "Cc1c[c]cc(C=CCC(N)=O)c1 + [H]", "bond_dissociation_enthalpy_ev": 4.881}
{"bond": "C-H", "radicals_formed": "Cc1cc[c]c(C=CCC(N)=O)c1 + [H]", "bond_dissociation_enthalpy_ev": 4.871}
{"bond": "C-H", "radicals_formed": "Cc1[c]c(C=CCC(N)=O)ccc1 + [H]", "bond_dissociation_enthalpy_ev": 4.853}
{"bond": "C-H", "radicals_formed": "Cc1cccc(C=[C]CC(N)=O)c1 + [H]", "bond_dissociation_enthalpy_ev": 4.691}
{"bond": "C-H", "radicals_formed": "Cc1cccc([C]=CCC(N)=O)c1 + [H]", "bond_dissociation_enthalpy_ev": 4.549}
{"bond": "C-C", "radicals_formed": "[CH3] + NC(=O)CC=Cc1c[c]ccc1", "bond_dissociation_enthalpy_ev": 4.480}
{"bond": "C-N", "radicals_formed": "Cc1cccc(C=CC[C]=O)c1 + [NH2]", "bond_dissociation_enthalpy_ev": 4.302}
{"bond": "C-C", "radicals_formed": "[CH]=Cc1cccc(C)c1 + [CH2]C(N)=O", "bond_dissociation_enthalpy_ev": 4.258}
{"bond": "C-H", "radicals_formed": "[CH2]c1cccc(C=CCC(N)=O)c1 + [H]", "bond_dissociation_enthalpy_ev": 3.887}
{"bond": "C-H", "radicals_formed": "Cc1cccc(C=C[CH]C(N)=O)c1 + [H]", "bond_dissociation_enthalpy_ev": 3.378}
{"bond": "C-C", "radicals_formed": "[CH2]C=Cc1cccc(C)c1 + N[C]=O", "bond_dissociation_enthalpy_ev": 2.977}

CC(=O)Nc1cncc(S)c1

{"bond": "C-H", "radicals_formed": "CC(=O)Nc1[c]c(S)cnc1 + [H]", "bond_dissociation_enthalpy_ev": 4.888}
{"bond": "C-N", "radicals_formed": "CC([NH])=O + Sc1c[c]cnc1", "bond_dissociation_enthalpy_ev": 4.775}
{"bond": "C-H", "radicals_formed": "CC(=O)Nc1cn[c]c(S)c1 + [H]", "bond_dissociation_enthalpy_ev": 4.709}
{"bond": "C-H", "radicals_formed": "CC(=O)Nc1[c]ncc(S)c1 + [H]", "bond_dissociation_enthalpy_ev": 4.623}
{"bond": "C-H", "radicals_formed": "[CH2]C(=O)Nc1cncc(S)c1 + [H]", "bond_dissociation_enthalpy_ev": 4.310}
{"bond": "N-H", "radicals_formed": "CC(=O)[N]c1cncc(S)c1 + [H]", "bond_dissociation_enthalpy_ev": 4.227}
{"bond": "C-C", "radicals_formed": "[CH3] + O=[C]Nc1cncc(S)c1", "bond_dissociation_enthalpy_ev": 3.850}
{"bond": "C-S", "radicals_formed": "CC(=O)Nc1c[c]cnc1 + [SH]", "bond_dissociation_enthalpy_ev": 3.807}
{"bond": "C-N", "radicals_formed": "C[C]=O + [NH]c1cncc(S)c1", "bond_dissociation_enthalpy_ev": 3.635}
{"bond": "S-H", "radicals_formed": "CC(=O)Nc1cncc([S])c1 + [H]", "bond_dissociation_enthalpy_ev": 3.531}